## Vibrations (calculated, gas phase, harmonic)

### CC(=O)/C=C(/O)C(F)F, C5H6F2O2

Frequencies (harmonic, cm-1): 37, 57, 123, 169, 175, 259, 290, 336, 386, 468, 522, 587, 601, 666, 709, 864, 881, 962, 976, 1045, 1083, 1133, 1184, 1266, 1341, 1348, 1392, 1400, 1450, 1475, 1485, 1699, 1757, 3044, 3114, 3169, 3192, 3200, 3792
Zero-point energy: 2.953 eV
Entropy at 298.15 K (vibrations below 60 cm^-1 counted as 60): 401.4 J/(mol K)
Rotational constants (GHz): 2.896, 1.028, 0.850

### CC(=O)/C=C(\O)C1CC1, C7H10O2

Frequencies (harmonic, cm-1): 42, 49, 114, 153, 159, 272, 314, 385, 460, 495, 595, 633, 715, 777, 788, 839, 865, 923, 952, 959, 1000, 1016, 1049, 1055, 1083, 1093, 1135, 1199, 1211, 1225, 1274, 1366, 1394, 1426, 1475, 1477, 1486, 1493, 1522, 1655, 1682, 3048, 3062, 3123, 3151, 3154, 3162, 3203, 3217, 3240, 3253
Zero-point energy: 4.303 eV
Entropy at 298.15 K (vibrations below 60 cm^-1 counted as 60): 399.2 J/(mol K)
Rotational constants (GHz): 3.276, 0.981, 0.806

### CC(=O)/C=C(/O)C1CCC1, C8H12O2

Frequencies (harmonic, cm-1): 22, 39, 105, 113, 165, 186, 229, 281, 316, 388, 474, 562, 588, 600, 656, 659, 754, 799, 829, 898, 934, 944, 959, 960, 984, 1040, 1046, 1047, 1129, 1195, 1211, 1227, 1253, 1261, 1272, 1275, 1304, 1309, 1362, 1391, 1467, 1479, 1485, 1486, 1492, 1518, 1661, 1743, 3042, 3071, 3074, 3078, 3111, 3121, 3135, 3136, 3140, 3160, 3165, 3814
Zero-point energy: 5.092 eV
Entropy at 298.15 K (vibrations below 60 cm^-1 counted as 60): 425.0 J/(mol K)
Rotational constants (GHz): 2.550, 0.769, 0.654